Reaction energies (computed, isolated molecules, 298.15 K, machine-learned potential, ±3 kJ/mol)

{"reaction": "C#CC1CCN(OC)C1 + chlorine (ClCl) -> C#CC1CN(OC)CC1Cl + hydrogen chloride (Cl)", "delta_h_kj_per_mol": -120, "delta_g_kj_per_mol": -116, "log10_k": 20.4}
{"reaction": "C#CC1CCN(OC)C1 + methane (C) -> acetylene (C#C) + CON1CCC(C)C1", "delta_h_kj_per_mol": 30, "delta_g_kj_per_mol": 30, "log10_k": -5.2}
{"reaction": "CN(C=CCC#N)CC(C)(C)C + chlorine (ClCl) -> CC(C)(C)CN(C=CCC#N)CCl + hydrogen chloride (Cl)", "delta_h_kj_per_mol": -136, "delta_g_kj_per_mol": -133, "log10_k": 23.3}
{"reaction": "CN(C=CCC#N)CC(C)(C)C + water (O) -> CN(CC(C)(C)C)C(O)CCC#N", "delta_h_kj_per_mol": -41, "delta_g_kj_per_mol": 9, "log10_k": -1.6}
{"reaction": "C=Cc1cc(N)[nH]n1 + water (O) -> Nc1cc(CCO)n[nH]1", "delta_h_kj_per_mol": -36, "delta_g_kj_per_mol": 12, "log10_k": -2.1}
{"reaction": "C=Cc1cc(N)[nH]n1 + nitric acid (O[N+](=O)[O-]) -> C=Cc1n[nH]c(N)c1[N+](=O)[O-] + water (O)", "delta_h_kj_per_mol": -134, "delta_g_kj_per_mol": -126, "log10_k": 22.1}
{"reaction": "CN(C)COCOCS(C)=O + chlorine (ClCl) -> CN(CCl)COCOCS(C)=O + hydrogen chloride (Cl)", "delta_h_kj_per_mol": -133, "delta_g_kj_per_mol": -130, "log10_k": 22.8}
{"reaction": "CN(C)COCOCS(C)=O + chlorine (ClCl) -> CN(C)C(Cl)OCOCS(C)=O + hydrogen chloride (Cl)", "delta_h_kj_per_mol": -142, "delta_g_kj_per_mol": -139, "log10_k": 24.3}
{"reaction": "CC(=O)OC(O)C(O)C[N+](=O)[O-] + 3 hydrogen ([H][H]) -> CC(=O)OC(O)C(O)CN + 2 water (O)", "delta_h_kj_per_mol": -436, "delta_g_kj_per_mol": -424, "log10_k": 74.4}
{"reaction": "CC(=O)OC(O)C(O)C[N+](=O)[O-] -> CC(=O)OC(=O)C(O)C[N+](=O)[O-] + hydrogen ([H][H])", "delta_h_kj_per_mol": 69, "delta_g_kj_per_mol": 32, "log10_k": -5.6}
{"reaction": "CC(CCCO)C(=O)N=[N+]=[N-] + hydrogen ([H][H]) -> CC(CCCO)C(N)=O + nitrogen (N#N)", "delta_h_kj_per_mol": -356, "delta_g_kj_per_mol": -364, "log10_k": 63.8}
{"reaction": "CC(CCCO)C(=O)N=[N+]=[N-] + acetylene (C#C) -> CC(CCCO)C(=O)n1ccnn1", "delta_h_kj_per_mol": -251, "delta_g_kj_per_mol": -201, "log10_k": 35.1}
{"reaction": "C#CCC=CCNC(C)=O + methane (C) -> C#CCC=CC + N-methylacetamide (CNC(C)=O)", "delta_h_kj_per_mol": 16, "delta_g_kj_per_mol": 3, "log10_k": -0.6}
{"reaction": "C#CCC=CCNC(C)=O + water (O) -> C#CCC=CCN + acetic acid (CC(=O)O)", "delta_h_kj_per_mol": 23, "delta_g_kj_per_mol": 18, "log10_k": -3.1}
{"reaction": "COC(=S)C[Si](C)(C)C + methane (C) -> CC[Si](C)(C)C + COC=S", "delta_h_kj_per_mol": 56, "delta_g_kj_per_mol": 45, "log10_k": -7.8}
{"reaction": "COC(=S)C[Si](C)(C)C + methane (C) -> COC(C)=S + C[Si](C)(C)C", "delta_h_kj_per_mol": 17, "delta_g_kj_per_mol": 11, "log10_k": -2.0}